Computed enthalpies of isomers (gas phase, 298.15 K, from a machine-learned potential, ±0.011 eV):

C11H14O5

| isomer | ΔH relative to the lowest isomer listed (eV) |
| --- | --- |
| CC(=O)O[C@@H](O)[C@@H](O)COc1ccccc1 | 0.000 |
| CC(=O)O[C@@H](O)[C@H](O)COc1ccccc1 | 0.015 |

C9H12BNO2

| isomer | ΔH relative to the lowest isomer listed (eV) |
| --- | --- |
| OB(O)C/N=C/Cc1ccccc1 | 0.000 |
| OB(O)C/N=C\Cc1ccccc1 | 0.116 |

C8H13NO4

| isomer | ΔH relative to the lowest isomer listed (eV) |
| --- | --- |
| COC(=O)/C=C/N(C)CCC(=O)O | 0.000 |
| COC(=O)/C=C\N(C)CCC(=O)O | 0.217 |

C7H11FO2

| isomer | ΔH relative to the lowest isomer listed (eV) |
| --- | --- |
| C=CO[C@@H](F)/C=C/COC | 0.000 |
| C=CO[C@@H](F)/C=C\COC | 0.084 |

C11H18BF5N2O4

| isomer | ΔH relative to the lowest isomer listed (eV) |
| --- | --- |
| COCN1C[C@@]2(C)C(F)(F)OCN[C@@]2(B(O)O)C[C@@H]1C(F)(F)F | 0.000 |
| COCN1C[C@@]2(C)C(F)(F)OCN[C@]2(B(O)O)C[C@@H]1C(F)(F)F | 0.200 |
| COCN1C[C@@]2(C)C(F)(F)OCN[C@@]2(B(O)O)C[C@H]1C(F)(F)F | 0.226 |
| COCN1C[C@@]2(C)C(F)(F)OCN[C@]2(B(O)O)C[C@H]1C(F)(F)F | 0.272 |

C10H8ClF3N4O4S

| isomer | ΔH relative to the lowest isomer listed (eV) |
| --- | --- |
| CN(/C=N/O)c1nc(SCO)c(OC(F)(F)F)c2nc(Cl)oc12 | 0.000 |
| CN(/C=N\O)c1nc(SCO)c(OC(F)(F)F)c2nc(Cl)oc12 | 0.108 |